Effects of one substituent (computed, isolated molecules, 298.15 K, ±2 kJ/mol)

**Bond dissociation enthalpy**

substituent,molecule,product,bond dissociation enthalpy (kJ/mol)
H,C=CCCCC(=O)O,C=CC[CH]CC(=O)O + [H],418.4
silyl,C=CCCC([SiH3])C(=O)O,C=CC[CH]C([SiH3])C(=O)O + [H],413.3
4-chlorophenyl,C=CCCC(C(=O)O)c1ccc(Cl)cc1,C=CC[CH]C(C(=O)O)c1ccc(Cl)cc1 + [H],418.0
4-nitrophenyl,C=CCCC(C(=O)O)c1ccc([N+](=O)[O-])cc1,C=CC[CH]C(C(=O)O)c1ccc([N+](=O)[O-])cc1 + [H],418.2
carboxymethyl,C=CCCC(CC(=O)O)C(=O)O,C=CC[CH]C(CC(=O)O)C(=O)O + [H],418.8
4-(trifluoromethyl)phenyl,C=CCCC(C(=O)O)c1ccc(C(F)(F)F)cc1,C=CC[CH]C(C(=O)O)c1ccc(C(F)(F)F)cc1 + [H],417.9

substituent,molecule,product,bond dissociation enthalpy (kJ/mol)
acetamido,CC(=O)NCC(C)(C)S,[CH2]C(C)(S)CNC(C)=O + [H],422.8
hydroxymethyl,CC(C)(S)CCO,[CH2]C(C)(S)CCO + [H],425.7
aminomethyl,CC(C)(S)CCN,[CH2]C(C)(S)CCN + [H],421.7
hydroxy,CC(C)(S)CO,[CH2]C(C)(S)CO + [H],424.3
trifluoromethyl,CC(C)(S)CC(F)(F)F,[CH2]C(C)(S)CC(F)(F)F + [H],422.5
carboxy,CC(C)(S)CC(=O)O,[CH2]C(C)(S)CC(=O)O + [H],421.7
phenyl,CC(C)(S)Cc1ccccc1,[CH2]C(C)(S)Cc1ccccc1 + [H],421.8
mercapto,CC(C)(S)CS,[CH2]C(C)(S)CS + [H],425.6
vinyl,C=CCC(C)(C)S,[CH2]C(C)(S)CC=C + [H],423.3
chloro,CC(C)(S)CCl,[CH2]C(C)(S)CCl + [H],428.9
nitro,CC(C)(S)C[N+](=O)[O-],[CH2]C(C)(S)C[N+](=O)[O-] + [H],426.7
ethyl,CCCC(C)(C)S,[CH2]C(C)(S)CCC + [H],420.7
cyclopropyl,CC(C)(S)CC1CC1,[CH2]C(C)(S)CC1CC1 + [H],421.7
isopropyl,CC(C)CC(C)(C)S,[CH2]C(C)(S)CC(C)C + [H],418.3
acetoxy,CC(=O)OCC(C)(C)S,[CH2]C(C)(S)COC(C)=O + [H],422.4
cyano,CC(C)(S)CC#N,[CH2]C(C)(S)CC#N + [H],427.8
fluoro,CC(C)(S)CF,[CH2]C(C)(S)CF + [H],424.3
methylsulfonyl,CC(C)(S)CS(C)(=O)=O,[CH2]C(C)(S)CS(C)(=O)=O + [H],424.3
carbamoyl,CC(C)(S)CC(N)=O,[CH2]C(C)(S)CC(N)=O + [H],421.7
amino,CC(C)(S)CN,[CH2]C(C)(S)CN + [H],421.4

**Proton affinity**

substituent,molecule,product,proton affinity (kJ/mol)
allyl,C=CCCOP(=O)(OC)OC,C=CCCOP(=[OH+])(OC)OC,904.7
nitro,COP(=O)(OC)OC[N+](=O)[O-],COP(=[OH+])(OC)OC[N+](=O)[O-],865.9
acetoxy,COP(=O)(OC)OCOC(C)=O,COP(=[OH+])(OC)OCOC(C)=O,921.5
4-methoxyphenyl,COc1ccc(COP(=O)(OC)OC)cc1,COc1ccc(COP(=[OH+])(OC)OC)cc1,919.3
methoxycarbonyl,COC(=O)COP(=O)(OC)OC,COC(=O)COP(=[OH+])(OC)OC,924.0
dimethylphosphino,COP(=O)(OC)OCP(C)C,COP(=[OH+])(OC)OCP(C)C,915.3
phenyl,COP(=O)(OC)OCc1ccccc1,COP(=[OH+])(OC)OCc1ccccc1,911.1
isopropyl,COP(=O)(OC)OCC(C)C,COP(=[OH+])(OC)OCC(C)C,901.8
silyl,COP(=O)(OC)OC[SiH3],COP(=[OH+])(OC)OC[SiH3],891.9
chloromethyl,COP(=O)(OC)OCCCl,COP(=[OH+])(OC)OCCCl,895.6
methoxymethyl,COCCOP(=O)(OC)OC,COCCOP(=[OH+])(OC)OC,937.5
4-cyanophenyl,COP(=O)(OC)OCc1ccc(C#N)cc1,COP(=[OH+])(OC)OCc1ccc(C#N)cc1,882.6
methylsulfonyl,COP(=O)(OC)OCS(C)(=O)=O,COP(=[OH+])(OC)OCS(C)(=O)=O,895.4
acetyl,COP(=O)(OC)OCC(C)=O,COP(=[OH+])(OC)OCC(C)=O,924.3
4-chlorophenyl,COP(=O)(OC)OCc1ccc(Cl)cc1,COP(=[OH+])(OC)OCc1ccc(Cl)cc1,902.9
isopropenyl,C=C(C)COP(=O)(OC)OC,C=C(C)COP(=[OH+])(OC)OC,907.2
hydroxymethyl,COP(=O)(OC)OCCO,COP(=[OH+])(OC)OCCO,920.4
ethyl,CCCOP(=O)(OC)OC,CCCOP(=[OH+])(OC)OC,898.8
2-hydroxyethyl,COP(=O)(OC)OCCCO,COP(=[OH+])(OC)OCCCO,928.9
carbamoyl,COP(=O)(OC)OCC(N)=O,COP(=[OH+])(OC)OCC(N)=O,927.7